Geometry (computed, isolated molecules, Å, at the energy minimum)

C1CC[C@H]2N[C@]23NCCC[C@H]3C1, C10H18N2

30
C1CC[C@H]2N[C@]23NCCC[C@H]3C1
C 1.248 1.770 -1.469
C 0.182 1.188 -2.398
C 0.276 -0.332 -2.536
C -0.427 -1.074 -1.416
N 0.391 -1.758 -0.384
C -0.500 -0.630 -0.012
N -1.715 -0.899 0.703
C -1.468 -1.241 2.103
C -0.788 -0.066 2.784
C 0.480 0.322 2.033
C 0.201 0.595 0.553
C 1.477 0.967 -0.191
H 0.969 2.794 -1.210
H 2.194 1.834 -2.011
H 0.276 1.657 -3.379
H -0.814 1.441 -2.029
H -0.178 -0.640 -3.479
H 1.320 -0.646 -2.574
H -1.309 -1.620 -1.740
H -0.051 -2.632 -0.120
H -2.241 -1.630 0.241
H -2.424 -1.463 2.575
H -0.829 -2.132 2.201
H -1.479 0.779 2.796
H -0.558 -0.324 3.819
H 1.214 -0.487 2.099
H 0.934 1.206 2.485
H -0.516 1.421 0.488
H 2.023 0.048 -0.409
H 2.111 1.553 0.478

Rotational constants (GHz): 1.670, 0.801, 0.635

C1CC[C@H]2N[C@@]23NCCC[C@H]3C1, C10H18N2

30
C1CC[C@H]2N[C@@]23NCCC[C@H]3C1
C 0.973 1.456 -1.438
C -0.521 1.870 -1.509
C -1.198 2.276 -0.169
C -0.392 1.580 0.883
N -0.818 0.771 2.054
C -0.304 0.126 0.818
N -1.303 -0.637 0.122
C -1.265 -2.033 0.571
C 0.057 -2.657 0.153
C 1.230 -1.872 0.739
C 1.082 -0.370 0.495
C 1.319 0.017 -0.985
H 1.545 2.183 -0.855
H 1.358 1.538 -2.456
H -0.607 2.695 -2.218
H -1.070 1.028 -1.930
H -2.242 1.967 -0.164
H -1.180 3.358 -0.027
H 0.570 2.054 1.030
H -0.112 0.859 2.777
H -2.208 -0.244 0.348
H -1.380 -2.108 1.662
H -2.098 -2.562 0.109
H 0.098 -3.694 0.487
H 0.111 -2.666 -0.937
H 2.176 -2.232 0.329
H 1.263 -2.046 1.818
H 1.797 0.173 1.120
H 0.744 -0.667 -1.612
H 2.373 -0.161 -1.213

Rotational constants (GHz): 1.483, 0.886, 0.743

N#CCSCc1ccc(C#N)cc1, C10H8N2S

21
N#CCSCc1ccc(C#N)cc1
N 1.959 -3.269 0.122
C 0.860 -3.019 0.378
C -0.521 -2.627 0.640
S -1.447 -2.368 -0.893
C -0.369 -1.137 -1.678
C -0.159 0.086 -0.836
C 1.096 0.353 -0.291
C 1.297 1.474 0.506
C 0.234 2.337 0.764
C 0.432 3.494 1.587
N 0.589 4.429 2.252
C -1.030 2.076 0.223
C -1.219 0.955 -0.566
H -1.037 -3.416 1.183
H -0.526 -1.722 1.247
H 0.581 -1.607 -1.926
H -0.883 -0.894 -2.608
H 1.919 -0.320 -0.488
H 2.270 1.680 0.928
H -1.848 2.751 0.429
H -2.198 0.743 -0.974

Rotational constants (GHz): 1.461, 0.384, 0.339

O=C(COC(F)(F)F)[C@H]1CCCS1, C7H9F3O2S

22
O=C(COC(F)(F)F)[C@H]1CCCS1
O 0.148 -2.293 -0.318
C -0.361 -1.212 -0.139
C -1.706 -0.951 -0.791
O -2.251 0.278 -0.303
C -3.350 0.702 -0.944
F -3.748 1.825 -0.382
F -3.127 0.931 -2.240
F -4.348 -0.185 -0.876
C 0.291 -0.090 0.640
C 1.562 -0.527 1.373
C 2.648 0.515 1.129
C 2.541 0.883 -0.341
S 0.772 1.181 -0.606
H -2.370 -1.780 -0.555
H -1.555 -0.897 -1.868
H -0.443 0.375 1.293
H 1.359 -0.664 2.434
H 1.872 -1.488 0.965
H 2.470 1.404 1.735
H 3.636 0.125 1.374
H 3.073 1.796 -0.599
H 2.888 0.073 -0.982

Rotational constants (GHz): 1.399, 0.378, 0.338